Computed effects of one substituent (isolated molecules, 298.15 K, ±0.02 eV)

Deprotonation enthalpy:

substituent,molecule,product,deprotonation enthalpy (eV)
nitro,CC(C)c1cccc(NC(=O)C[N+](=O)[O-])c1,CC(C)c1cccc(NC(=O)[CH-][N+](=O)[O-])c1,14.101
acetyl,CC(=O)CC(=O)Nc1cccc(C(C)C)c1,CC(=O)[CH-]C(=O)Nc1cccc(C(C)C)c1,14.447
carboxy,CC(C)c1cccc(NC(=O)CC(=O)O)c1,CC(C)c1cccc(NC(=O)[CH-]C(=O)O)c1,14.491
cyano,CC(C)c1cccc(NC(=O)CC#N)c1,CC(C)c1cccc(NC(=O)[CH-]C#N)c1,14.607
methoxycarbonyl,COC(=O)CC(=O)Nc1cccc(C(C)C)c1,COC(=O)[CH-]C(=O)Nc1cccc(C(C)C)c1,14.621
carbamoyl,CC(C)c1cccc(NC(=O)CC(N)=O)c1,CC(C)c1cccc(NC(=O)[CH-]C(N)=O)c1,14.781
trifluoromethyl,CC(C)c1cccc(NC(=O)CC(F)(F)F)c1,CC(C)c1cccc(NC(=O)[CH-]C(F)(F)F)c1,15.096
ethynyl,C#CCC(=O)Nc1cccc(C(C)C)c1,C#C[CH-]C(=O)Nc1cccc(C(C)C)c1,15.100
vinyl,C=CCC(=O)Nc1cccc(C(C)C)c1,C=C[CH-]C(=O)Nc1cccc(C(C)C)c1,15.303
mercapto,CC(C)c1cccc(NC(=O)CS)c1,CC(C)c1cccc(NC(=O)[CH-]S)c1,15.353
acetamido,CC(=O)NCC(=O)Nc1cccc(C(C)C)c1,CC(=O)N[CH-]C(=O)Nc1cccc(C(C)C)c1,15.491
bromo,CC(C)c1cccc(NC(=O)CBr)c1,CC(C)c1cccc(NC(=O)[CH-]Br)c1,15.511
chloro,CC(C)c1cccc(NC(=O)CCl)c1,CC(C)c1cccc(NC(=O)[CH-]Cl)c1,15.575
acetoxy,CC(=O)OCC(=O)Nc1cccc(C(C)C)c1,CC(=O)O[CH-]C(=O)Nc1cccc(C(C)C)c1,15.725
hydroxy,CC(C)c1cccc(NC(=O)CO)c1,CC(C)c1cccc(NC(=O)[CH-]O)c1,15.844
isopropyl,CC(C)CC(=O)Nc1cccc(C(C)C)c1,CC(C)[CH-]C(=O)Nc1cccc(C(C)C)c1,15.873
cyclopropyl,CC(C)c1cccc(NC(=O)CC2CC2)c1,CC(C)c1cccc(NC(=O)[CH-]C2CC2)c1,15.884
fluoro,CC(C)c1cccc(NC(=O)CF)c1,CC(C)c1cccc(NC(=O)[CH-]F)c1,15.922
H,CC(=O)Nc1cccc(C(C)C)c1,[CH2-]C(=O)Nc1cccc(C(C)C)c1,15.953
amino,CC(C)c1cccc(NC(=O)CN)c1,CC(C)c1cccc(NC(=O)[CH-]N)c1,15.978

Proton affinity:

substituent,molecule,product,proton affinity (eV)
methylsulfonyl,CC(=O)Nc1ccc(S(C)(=O)=O)nn1,CC(=O)Nc1ccc(S(C)(=O)=O)n[nH+]1,9.477
formyl,CC(=O)Nc1ccc(C=O)nn1,CC(=O)Nc1ccc(C=O)n[nH+]1,9.567
acetyl,CC(=O)Nc1ccc(C(C)=O)nn1,CC(=O)Nc1ccc(C(C)=O)n[nH+]1,9.684
mercapto,CC(=O)Nc1ccc(S)nn1,CC(=O)Nc1ccc(S)n[nH+]1,9.812
acetoxy,CC(=O)Nc1ccc(OC(C)=O)nn1,CC(=O)Nc1ccc(OC(C)=O)n[nH+]1,9.844
hydroxymethyl,CC(=O)Nc1ccc(CO)nn1,CC(=O)Nc1ccc(CO)n[nH+]1,9.896
methylthio,CSc1ccc(NC(C)=O)nn1,CSc1ccc(NC(C)=O)[nH+]n1,9.971
methoxy,COc1ccc(NC(C)=O)nn1,COc1ccc(NC(C)=O)[nH+]n1,9.979
ethyl,CCc1ccc(NC(C)=O)nn1,CCc1ccc(NC(C)=O)[nH+]n1,9.993
phenyl,CC(=O)Nc1ccc(-c2ccccc2)nn1,CC(=O)Nc1ccc(-c2ccccc2)n[nH+]1,10.002
cyclopropyl,CC(=O)Nc1ccc(C2CC2)nn1,CC(=O)Nc1ccc(C2CC2)n[nH+]1,10.022
benzyl,CC(=O)Nc1ccc(Cc2ccccc2)nn1,CC(=O)Nc1ccc(Cc2ccccc2)n[nH+]1,10.036
aminomethyl,CC(=O)Nc1ccc(CN)nn1,CC(=O)Nc1ccc(CN)n[nH+]1,10.041
tert-butyl,CC(=O)Nc1ccc(C(C)(C)C)nn1,CC(=O)Nc1ccc(C(C)(C)C)n[nH+]1,10.047
amino,CC(=O)Nc1ccc(N)nn1,CC(=O)Nc1ccc(N)n[nH+]1,10.091
dimethylamino,CC(=O)Nc1ccc(N(C)C)nn1,CC(=O)Nc1ccc(N(C)C)n[nH+]1,10.265